Bond dissociation enthalpies (computed, gas phase, 298.15 K, ±0.5 kcal/mol)

CC(=O)NCNS(=O)(=O)CBr:

| bond | radicals formed | bond dissociation enthalpy (kcal/mol) |
| --- | --- | --- |
| C-Br | [CH2]S(=O)(=O)NCNC(C)=O + [Br] | 68.9 |
| C-S | CC(=O)NCN[S](=O)=O + [CH2]Br | 70.7 |
| N-S | CC(=O)NC[NH] + O=[S](=O)CBr | 80.0 |
| C-N | [CH2]NC(C)=O + [NH]S(=O)(=O)CBr | 89.2 |
| C-C | [CH3] + O=[C]NCNS(=O)(=O)CBr | 90.7 |
| C-H | CC(=O)N[CH]NS(=O)(=O)CBr + [H] | 94.8 |
| C-N | CC([NH])=O + [CH2]NS(=O)(=O)CBr | 95.8 |
| C-H | [CH2]C(=O)NCNS(=O)(=O)CBr + [H] | 98.4 |
| C-H | CC(=O)NCNS(=O)(=O)[CH]Br + [H] | 99.3 |
| C-N | C[C]=O + [NH]CNS(=O)(=O)CBr | 100.9 |
| N-H | CC(=O)NC[N]S(=O)(=O)CBr + [H] | 107.4 |
| N-H | CC(=O)[N]CNS(=O)(=O)CBr + [H] | 110.4 |

O=CCC=CC1CO1:

| bond | radicals formed | bond dissociation enthalpy (kcal/mol) |
| --- | --- | --- |
| C-C | [CH]=O + [CH2]C=CC1CO1 | 67.0 |
| C-H | O=C[CH]C=CC1CO1 + [H] | 78.0 |
| C-H | O=[C]CC=CC1CO1 + [H] | 89.1 |
| C-H | O=CCC=C[C]1CO1 + [H] | 92.4 |
| C-C | [CH2]C=O + [CH]=CC1CO1 | 94.2 |
| C-H | O=CCC=CC1[CH]O1 + [H] | 104.0 |
| C-C | [CH]=CCC=O + [CH]1CO1 | 107.6 |
| C-H | O=CC[C]=CC1CO1 + [H] | 108.8 |
| C-H | O=CCC=[C]C1CO1 + [H] | 109.2 |

CC(=O)C1C=CC(CF)C=C1:

| bond | radicals formed | bond dissociation enthalpy (kcal/mol) |
| --- | --- | --- |
| C-C | C[C]=O + FCC1C=C[CH]C=C1 | 58.3 |
| C-C | CC(=O)C1C=C[CH]C=C1 + [CH2]F | 66.9 |
| C-H | CC(=O)[C]1C=CC(CF)C=C1 + [H] | 69.8 |
| C-H | CC(=O)C1C=C[C](CF)C=C1 + [H] | 75.2 |
| C-C | [CH3] + O=[C]C1C=CC(CF)C=C1 | 84.8 |
| C-H | [CH2]C(=O)C1C=CC(CF)C=C1 + [H] | 96.1 |
| C-H | CC(=O)C1C=CC([CH]F)C=C1 + [H] | 100.3 |
| C-H | CC(=O)C1[C]=CC(CF)C=C1 + [H] | 110.0 |
| C-H | CC(=O)C1C=[C]C(CF)C=C1 + [H] | 110.1 |
| C-F | [CH2]C1C=CC(C(C)=O)C=C1 + [F] | 113.6 |

CN(C=CN)CCF:

| bond | radicals formed | bond dissociation enthalpy (kcal/mol) |
| --- | --- | --- |
| C-N | [CH3] + NC=C[N]CCF | 57.6 |
| C-N | C[N]C=CN + [CH2]CF | 59.6 |
| N-H | CN(C=C[NH])CCF + [H] | 81.1 |
| C-C | [CH2]N(C)C=CN + [CH2]F | 84.9 |
| C-H | CN([CH]CF)C=CN + [H] | 90.6 |
| C-H | [CH2]N(C=CN)CCF + [H] | 92.1 |
| C-N | C[N]CCF + [CH]=CN | 94.5 |
| C-H | CN(C=CN)C[CH]F + [H] | 100.4 |
| C-N | [CH]=CN(C)CCF + [NH2] | 101.1 |
| C-H | CN([C]=CN)CCF + [H] | 104.9 |
| C-H | CN(C=[C]N)CCF + [H] | 106.9 |
| C-F | [CH2]CN(C)C=CN + [F] | 113.4 |

C#Cc1cccc(S(=O)(=O)NCCN)c1:

| bond | radicals formed | bond dissociation enthalpy (kcal/mol) |
| --- | --- | --- |
| N-S | C#Cc1cccc([S](=O)=O)c1 + [NH]CCN | 76.1 |
| C-C | C#Cc1cccc(S(=O)(=O)N[CH2])c1 + [CH2]N | 80.7 |
| C-S | C#Cc1c[c]ccc1 + NCCN[S](=O)=O | 84.7 |
| C-N | C#Cc1cccc(S(=O)(=O)NC[CH2])c1 + [NH2] | 88.6 |
| C-N | C#Cc1cccc(S([NH])(=O)=O)c1 + [CH2]CN | 92.9 |
| C-H | C#Cc1cccc(S(=O)(=O)NC[CH]N)c1 + [H] | 93.7 |
| C-H | C#Cc1cccc(S(=O)(=O)N[CH]CN)c1 + [H] | 94.2 |
| N-H | C#Cc1cccc(S(=O)(=O)NCC[NH])c1 + [H] | 100.7 |
| N-H | C#Cc1cccc(S(=O)(=O)[N]CCN)c1 + [H] | 102.8 |
| C-H | C#Cc1c[c]cc(S(=O)(=O)NCCN)c1 + [H] | 113.3 |
| C-H | C#Cc1[c]ccc(S(=O)(=O)NCCN)c1 + [H] | 114.3 |
| C-H | C#Cc1cc[c]c(S(=O)(=O)NCCN)c1 + [H] | 114.7 |
| C-H | C#Cc1[c]c(S(=O)(=O)NCCN)ccc1 + [H] | 115.3 |
| C-H | [C]#Cc1cccc(S(=O)(=O)NCCN)c1 + [H] | 131.8 |
| C-C | [C]#C + NCCNS(=O)(=O)c1c[c]ccc1 | 139.6 |

COP(=O)(OC)c1ccc(Br)cc1:

| bond | radicals formed | bond dissociation enthalpy (kcal/mol) |
| --- | --- | --- |
| C-Br | COP(=O)(OC)c1cc[c]cc1 + [Br] | 81.9 |
| C-O | [CH3] + COP([O])(=O)c1ccc(Br)cc1 | 90.8 |
| C-H | [CH2]OP(=O)(OC)c1ccc(Br)cc1 + [H] | 99.3 |
| C-P | CO[P](=O)OC + Brc1cc[c]cc1 | 103.9 |
| O-P | C[O] + CO[P](=O)c1ccc(Br)cc1 | 109.5 |
| C-H | COP(=O)(OC)c1[c]cc(Br)cc1 + [H] | 113.3 |
| C-H | COP(=O)(OC)c1c[c]c(Br)cc1 + [H] | 114.2 |

O=[N+]([O-])N1CCOC(C(F)(F)F)C1:

| bond | radicals formed | bond dissociation enthalpy (kcal/mol) |
| --- | --- | --- |
| N-N | O=[N+][O-] + FC(F)(F)C1C[N]CCO1 | 46.5 |
| C-C | O=[N+]([O-])N1C[CH]OCC1 + F[C](F)F | 94.5 |
| C-H | O=[N+]([O-])N1[CH]C(C(F)(F)F)OCC1 + [H] | 95.1 |
| C-H | O=[N+]([O-])N1[CH]COC(C(F)(F)F)C1 + [H] | 95.2 |
| C-H | O=[N+]([O-])N1CCO[C](C(F)(F)F)C1 + [H] | 97.1 |
| C-H | O=[N+]([O-])N1C[CH]OC(C(F)(F)F)C1 + [H] | 98.3 |
| C-F | O=[N+]([O-])N1CCOC([C](F)F)C1 + [F] | 126.9 |

NCC(O)C(=O)CBr:

| bond | radicals formed | bond dissociation enthalpy (kcal/mol) |
| --- | --- | --- |
| C-Br | [CH2]C(=O)C(O)CN + [Br] | 63.4 |
| C-C | [CH2]N + O=C([CH]O)CBr | 66.7 |
| C-C | NC[CH]O + O=[C]CBr | 80.1 |
| C-H | NC[C](O)C(=O)CBr + [H] | 81.1 |
| C-C | NCC(O)[C]=O + [CH2]Br | 84.4 |
| C-N | [NH2] + [CH2]C(O)C(=O)CBr | 89.1 |
| C-O | NC[CH]C(=O)CBr + [OH] | 91.2 |
| C-H | NCC(O)C(=O)[CH]Br + [H] | 92.5 |
| C-H | N[CH]C(O)C(=O)CBr + [H] | 92.6 |
| N-H | [NH]CC(O)C(=O)CBr + [H] | 102.2 |
| O-H | NCC([O])C(=O)CBr + [H] | 109.7 |